## Calculated bond lengths and angles of O=C(O)C[C@@H](Nc1ccc(Cl)cc1)C(=O)O (gas phase, atoms numbered as in the SMILES, hydrogens last)

bond: length (Å)
- O1=C2: 1.203
- C2-O3: 1.344
- C2-C4: 1.504
- C4-C5: 1.527
- C5-N6: 1.439
- N6-C7: 1.390
- C7:C8: 1.397
- C8:C9: 1.392
- C9:C10: 1.383
- C10-Cl11: 1.733
- C10:C12: 1.391
- C12:C13: 1.383
- C5-C14: 1.518
- C14=O15: 1.200
- C14-O16: 1.342
- C13:C7: 1.402

angle: value (degrees)
- O1-C2-O3: 123.1
- O1-C2-C4: 125.0
- O3-C2-C4: 111.9
- C2-C4-C5: 111.5
- C4-C5-N6: 112.0
- C4-C5-C14: 112.6
- N6-C5-C14: 108.3
- C5-N6-C7: 120.8
- N6-C7-C8: 122.8
- N6-C7-C13: 118.8
- C8-C7-C13: 118.4
- C7-C8-C9: 120.7
- C8-C9-C10: 119.9
- C9-C10-Cl11: 120.0